## Enthalpies of homolysis (computed, isolated molecules, 298.15 K, machine-learned potential, ±0.4 kcal/mol)

### CC(Cl)C1CC1

bond: radicals formed | enthalpy of homolysis (kcal/mol)
- C-H: CC(Cl)C1[CH]C1 + hydrogen atom, [H] | 108.9
- C-H: CC(Cl)[C]1CC1 + hydrogen atom, [H] | 105.8
- C-H: [CH2]C(Cl)C1CC1 + hydrogen atom, [H] | 101.8
- C-C: C[CH]Cl + [CH]1CC1 | 97.4
- C-H: C[C](Cl)C1CC1 + hydrogen atom, [H] | 94.9
- C-C: methyl radical, [CH3] + Cl[CH]C1CC1 | 86.8
- C-Cl: C[CH]C1CC1 + chlorine atom, [Cl] | 83.9

### CC(Cl)CCF

- C-F: [CH2]CC(C)Cl + fluorine atom, [F] | 113.4
- C-H: [CH2]C(Cl)CCF + hydrogen atom, [H] | 101.8
- C-H: CC(Cl)C[CH]F + hydrogen atom, [H] | 100.1
- C-H: CC(Cl)[CH]CF + hydrogen atom, [H] | 99.9
- C-H: C[C](Cl)CCF + hydrogen atom, [H] | 96.6
- C-C: [CH2]C(C)Cl + [CH2]F | 92.1
- C-C: methyl radical, [CH3] + FCC[CH]Cl | 89.4
- C-C: C[CH]Cl + [CH2]CF | 89.2
- C-Cl: C[CH]CCF + chlorine atom, [Cl] | 85.8

### CC(Cl)CS(C)(=O)=O

- C-H: [CH2]S(=O)(=O)CC(C)Cl + hydrogen atom, [H] | 104.5
- C-H: [CH2]C(Cl)CS(C)(=O)=O + hydrogen atom, [H] | 102.2
- C-H: CC(Cl)[CH]S(C)(=O)=O + hydrogen atom, [H] | 99.9
- C-H: C[C](Cl)CS(C)(=O)=O + hydrogen atom, [H] | 93.8
- C-C: C[CH]Cl + [CH2]S(C)(=O)=O | 89.7
- C-C: methyl radical, [CH3] + CS(=O)(=O)C[CH]Cl | 87.3
- C-Cl: C[CH]CS(C)(=O)=O + chlorine atom, [Cl] | 81.8
- C-S: CC(Cl)C[S](=O)=O + methyl radical, [CH3] | 72.0
- C-S: [CH2]C(C)Cl + C[S](=O)=O | 70.3

### CC(Cl)OC(F)(F)F

- C-F: CC(Cl)O[C](F)F + fluorine atom, [F] | 126.9
- C-H: [CH2]C(Cl)OC(F)(F)F + hydrogen atom, [H] | 103.4
- C-O: CC([O])Cl + F[C](F)F | 101.1
- C-H: C[C](Cl)OC(F)(F)F + hydrogen atom, [H] | 98.2
- C-O: C[CH]Cl + [O]C(F)(F)F | 95.9
- C-C: methyl radical, [CH3] + FC(F)(F)O[CH]Cl | 92.6
- C-Cl: C[CH]OC(F)(F)F + chlorine atom, [Cl] | 82.5